## Computed isomers (isolated molecules, 298.15 K)

### C16H27NO3 (±0.3 kcal/mol)

{"isomer": "CCO[C@@]1(C(C)=O)CC[C@H](CC(=O)[C@@H]2CCCCN2)C1", "enthalpy_above_the_lowest_of_these_kcal_per_mol": 1.8}
{"isomer": "CCO[C@@]1(C(C)=O)CC[C@@H](CC(=O)[C@H]2CCCCN2)C1", "enthalpy_above_the_lowest_of_these_kcal_per_mol": 0.4}
{"isomer": "CCO[C@@]1(C(C)=O)CC[C@@H](CC(=O)[C@@H]2CCCCN2)C1", "enthalpy_above_the_lowest_of_these_kcal_per_mol": 0.3}
{"isomer": "CCO[C@@]1(C(C)=O)CC[C@H](CC(=O)[C@H]2CCCCN2)C1", "enthalpy_above_the_lowest_of_these_kcal_per_mol": 0.0}

### C14H20ClN4O2P (±0.3 kcal/mol)

{"isomer": "CP(C)[C@@]1(C[C@](O)(C#N)c2nccnc2O)CCNC[C@@H]1Cl", "enthalpy_above_the_lowest_of_these_kcal_per_mol": 3.8}
{"isomer": "CP(C)[C@@]1(C[C@@](O)(C#N)c2nccnc2O)CCNC[C@H]1Cl", "enthalpy_above_the_lowest_of_these_kcal_per_mol": 3.4}
{"isomer": "CP(C)[C@@]1(C[C@](O)(C#N)c2nccnc2O)CCNC[C@H]1Cl", "enthalpy_above_the_lowest_of_these_kcal_per_mol": 0.5}
{"isomer": "CP(C)[C@@]1(C[C@@](O)(C#N)c2nccnc2O)CCNC[C@@H]1Cl", "enthalpy_above_the_lowest_of_these_kcal_per_mol": 0.0}

### C9H19NO2S (±0.2 kcal/mol)

{"isomer": "CC[C@@H]1CC[C@H](N)[C@@H](S(C)(=O)=O)C1", "enthalpy_above_the_lowest_of_these_kcal_per_mol": 1.5}
{"isomer": "CC[C@@H]1CC[C@@H](N)[C@@H](S(C)(=O)=O)C1", "enthalpy_above_the_lowest_of_these_kcal_per_mol": 1.3}
{"isomer": "CC[C@@H]1CC[C@H](N)[C@H](S(C)(=O)=O)C1", "enthalpy_above_the_lowest_of_these_kcal_per_mol": 1.2}
{"isomer": "CC[C@@H]1CC[C@@H](N)[C@H](S(C)(=O)=O)C1", "enthalpy_above_the_lowest_of_these_kcal_per_mol": 0.0}

### C12H10O2 (±0.6 kcal/mol)

{"isomer": "C#CCC(=O)c1cccc(C(C)=O)c1", "enthalpy_above_the_lowest_of_these_kcal_per_mol": 61.0}
{"isomer": "O=C[C@@H](c1ccccc1)c1ccco1", "enthalpy_above_the_lowest_of_these_kcal_per_mol": 44.6}
{"isomer": "Cc1ccc(-c2cc(=O)cco2)cc1", "enthalpy_above_the_lowest_of_these_kcal_per_mol": 32.7}
{"isomer": "COC(=O)c1cccc2ccccc12", "enthalpy_above_the_lowest_of_these_kcal_per_mol": 10.9}
{"isomer": "CC(=O)Oc1cccc2ccccc12", "enthalpy_above_the_lowest_of_these_kcal_per_mol": 8.9}
{"isomer": "O=C(O)Cc1cccc2ccccc12", "enthalpy_above_the_lowest_of_these_kcal_per_mol": 0.0}

### C17H29NOS (±0.3 kcal/mol)

{"isomer": "C1CC[C@@H]2N[C@H](OC[C@]34CCC[C@@H]3CCC4)SC[C@@H]2C1", "enthalpy_above_the_lowest_of_these_kcal_per_mol": 15.7}
{"isomer": "C1CC[C@@H]2N[C@@H](OC[C@]34CCC[C@@H]3CCC4)SC[C@H]2C1", "enthalpy_above_the_lowest_of_these_kcal_per_mol": 11.8}
{"isomer": "C1CC[C@@H]2N[C@@H](OC[C@]34CCC[C@H]3CCC4)SC[C@@H]2C1", "enthalpy_above_the_lowest_of_these_kcal_per_mol": 4.9}
{"isomer": "C1CC[C@@H]2N[C@@H](OC[C@]34CCC[C@H]3CCC4)SC[C@H]2C1", "enthalpy_above_the_lowest_of_these_kcal_per_mol": 0.0}

### C14H22N4O2S2 (±0.9 kcal/mol)

{"isomer": "O=S(=O)(N[C@@H]1C[C@@H]2CC[C@@H]2C[C@@H]2CSCC[C@@H]21)c1cnn[nH]1", "enthalpy_above_the_lowest_of_these_kcal_per_mol": 49.3}
{"isomer": "C=CNc1ccc(NN)c(S(=O)(=O)[C@@H]2CC[C@@H](N)CCS2)c1", "enthalpy_above_the_lowest_of_these_kcal_per_mol": 46.5}
{"isomer": "CCO[C@@H]1C[C@@H]2CSC[C@H]2N[C@@H]1Sc1ncc(NO)c(C)n1", "enthalpy_above_the_lowest_of_these_kcal_per_mol": 46.1}
{"isomer": "CC(C)(C)[C@@]12NCS[C@@H]1CCC[C@@H](NC(=O)c1csnn1)O2", "enthalpy_above_the_lowest_of_these_kcal_per_mol": 13.7}
{"isomer": "Nc1ncc(S(=O)(=O)[C@@]23CCCCCN[C@H]2CCSC3)cn1", "enthalpy_above_the_lowest_of_these_kcal_per_mol": 13.7}
{"isomer": "O=C(N[C@@H]1CCCNC1)N(c1cncs1)[C@H]1CC[C@@H](O)CS1", "enthalpy_above_the_lowest_of_these_kcal_per_mol": 0.0}

### C10H15N3 (±0.6 kcal/mol)

{"isomer": "NN1CCN(c2ccccc2)CC1", "enthalpy_above_the_lowest_of_these_kcal_per_mol": 39.6}
{"isomer": "C=CC[C@@H](C)Cc1cnncc1N", "enthalpy_above_the_lowest_of_these_kcal_per_mol": 32.3}
{"isomer": "c1ncc(CC2CCCCC2)nn1", "enthalpy_above_the_lowest_of_these_kcal_per_mol": 22.2}
{"isomer": "CN(C)c1ncnc2c1CCCC2", "enthalpy_above_the_lowest_of_these_kcal_per_mol": 0.0}

### C2H6N2O3Si (±0.4 kcal/mol)

{"isomer": "O=[N+]([O-])/C(C[SiH3])=N/O", "enthalpy_above_the_lowest_of_these_kcal_per_mol": 156.0}
{"isomer": "O=[N+]([O-])C/C([SiH3])=N/O", "enthalpy_above_the_lowest_of_these_kcal_per_mol": 154.4}
{"isomer": "NC(=O)N([SiH3])C(=O)O", "enthalpy_above_the_lowest_of_these_kcal_per_mol": 0.0}